**Computed conformers (isolated molecules, atoms numbered as in the SMILES, hydrogens last, from a machine-learned potential, ±0.1 kcal/mol)**

O/N=C\[C@@H]1CCCC[C@@H]2OC[C@@H]12:

conformer  shape                                 relative energy (kcal/mol)
1          H13-O1-N2-C3 178°; N2-C3-C4-C5 -164°  0.00
2          H13-O1-N2-C3 180°; N2-C3-C4-C5 70°    2.36
3          H13-O1-N2-C3 178°; N2-C3-C4-C5 -170°  6.23

OC[C@@H](CBr)c1ccc(F)cc1:

conformer  shape                                                                       relative energy (kcal/mol)
1          H13-O1-C2-C3 85°; O1-C2-C3-C4 -45°; C2-C3-C4-Br5 -54°; C2-C3-C6-C7 -50°     0.00
2          H13-O1-C2-C3 60°; O1-C2-C3-C4 178°; C2-C3-C4-Br5 -65°; C2-C3-C6-C7 -65°     0.60
3          H13-O1-C2-C3 -68°; O1-C2-C3-C4 -63°; C2-C3-C4-Br5 -177°; C2-C3-C6-C7 93°    0.63
4          H13-O1-C2-C3 -171°; O1-C2-C3-C4 60°; C2-C3-C4-Br5 64°; C2-C3-C6-C7 145°     0.91
5          H13-O1-C2-C3 -177°; O1-C2-C3-C4 -54°; C2-C3-C4-Br5 -169°; C2-C3-C6-C7 118°  1.56

NC(=O)c1ccncc1Cc1ccccc1:

conformer  shape                                                                         relative energy (kcal/mol)
1          H17-N1-C2-O3 -10°; N1-C2-C4-C5 50°; C8-C9-C10-C11 -113°; C9-C10-C11-C12 57°   0.00
2          H17-N1-C2-O3 -167°; N1-C2-C4-C5 43°; C8-C9-C10-C11 69°; C9-C10-C11-C12 -107°  1.29
3          H17-N1-C2-O3 166°; N1-C2-C4-C5 -41°; C8-C9-C10-C11 20°; C9-C10-C11-C12 76°    2.03